Calculated conformers (isolated molecules, atoms numbered as in the SMILES, hydrogens last, ±0.004 eV)

O=C(O)[C@@H]1CCCC[C@@H](C(=O)O)[C@](/C=N\O)(C(=O)O)O1

conformer,shape,ΔE (eV)
1,O1-C2-O3-H21 -174°; O1-C2-C4-C5 -77°; C8-C9-C10-O11 90°; C9-C10-O12-H32 178°; C9-C13-C14-N15 165°; hydrogen bond O3-H···O20 1.99 Å; hydrogen bond O19-H···O16 1.79 Å,0.000
2,O1-C2-O3-H21 1°; O1-C2-C4-C5 125°; C8-C9-C10-O11 110°; C9-C10-O12-H32 178°; C9-C13-C14-N15 -63°,0.022
3,O1-C2-O3-H21 -1°; O1-C2-C4-C5 112°; C8-C9-C10-O11 64°; C9-C10-O12-H32 179°; C9-C13-C14-N15 -178°; hydrogen bond O19-H···O1 2.26 Å; hydrogen bond O19-H···O20 1.94 Å,0.039
4,O1-C2-O3-H21 0°; O1-C2-C4-C5 -63°; C8-C9-C10-O11 107°; C9-C10-O12-H32 178°; C9-C13-C14-N15 -64°,0.163
5,O1-C2-O3-H21 -1°; O1-C2-C4-C5 83°; C8-C9-C10-O11 45°; C9-C10-O12-H32 -178°; C9-C13-C14-N15 179°,0.210

O=C(O)[C@@H]1CCCC[C@H](C(=O)O)[C@@](/C=N/O)(C(=O)O)O1

conformer,shape,ΔE (eV)
1,O1-C2-O3-H21 1°; O1-C2-C4-C5 121°; C8-C9-C10-O11 19°; C9-C10-O12-H32 -178°; C9-C13-C14-N15 9°,0.000
2,O1-C2-O3-H21 -3°; O1-C2-C4-C5 -83°; C8-C9-C10-O11 -68°; C9-C10-O12-H32 -177°; C9-C13-C14-N15 133°,0.138
3,O1-C2-O3-H21 -2°; O1-C2-C4-C5 -96°; C8-C9-C10-O11 -76°; C9-C10-O12-H32 -177°; C9-C13-C14-N15 128°,0.174
4,O1-C2-O3-H21 0°; O1-C2-C4-C5 121°; C8-C9-C10-O11 112°; C9-C10-O12-H32 -10°; C9-C13-C14-N15 22°; hydrogen bond O12-H···N15 1.80 Å,0.176

CO[C@@H](O[C@@H]1CNC[C@@H](C)[C@@H]1OC(F)(F)F)c1ccccc1

conformer,shape,ΔE (eV)
1,C1-O2-C3-O4 67°; O2-C3-O4-C5 -169°; C3-O4-C5-C6 -133°; C9-C11-O12-C13 137°; C11-O12-C13-F14 57°; O4 on C5 axial; C10 on C9 equatorial; O12 on C11 equatorial,0.000
2,C1-O2-C3-O4 153°; O2-C3-O4-C5 82°; C3-O4-C5-C6 -72°; C9-C11-O12-C13 136°; C11-O12-C13-F14 -64°; O4 on C5 axial; C10 on C9 equatorial; O12 on C11 equatorial,0.076
3,C1-O2-C3-O4 171°; O2-C3-O4-C5 -173°; C3-O4-C5-C6 -137°; C9-C11-O12-C13 138°; C11-O12-C13-F14 -62°; O4 on C5 axial; C10 on C9 equatorial; O12 on C11 equatorial,0.222
4,C1-O2-C3-O4 171°; O2-C3-O4-C5 -167°; C3-O4-C5-C6 -97°; C9-C11-O12-C13 164°; C11-O12-C13-F14 -48°; O4 on C5 axial; C10 on C9 equatorial; O12 on C11 equatorial,0.269
5,C1-O2-C3-O4 -65°; O2-C3-O4-C5 -59°; C3-O4-C5-C6 -69°; C9-C11-O12-C13 138°; C11-O12-C13-F14 -64°,0.305

CO[C@@H](O[C@@H]1CNC[C@@H](C)[C@H]1OC(F)(F)F)c1ccccc1

conformer,shape,ΔE (eV)
1,C1-O2-C3-O4 -63°; O2-C3-O4-C5 -69°; C3-O4-C5-C6 -91°; C9-C11-O12-C13 -133°; C11-O12-C13-F14 -177°; O4 on C5 axial; C10 on C9 equatorial; O12 on C11 axial,0.000
2,C1-O2-C3-O4 169°; O2-C3-O4-C5 -65°; C3-O4-C5-C6 -141°; C9-C11-O12-C13 -134°; C11-O12-C13-F14 -177°; O4 on C5 axial; C10 on C9 equatorial; O12 on C11 axial,0.017
3,C1-O2-C3-O4 -65°; O2-C3-O4-C5 -59°; C3-O4-C5-C6 -83°; C9-C11-O12-C13 -106°; C11-O12-C13-F14 58°; O4 on C5 equatorial; C10 on C9 axial; O12 on C11 equatorial,0.054
4,C1-O2-C3-O4 169°; O2-C3-O4-C5 -71°; C3-O4-C5-C6 -95°; C9-C11-O12-C13 -134°; C11-O12-C13-F14 -178°; O4 on C5 axial; C10 on C9 equatorial; O12 on C11 axial,0.055
5,C1-O2-C3-O4 66°; O2-C3-O4-C5 -140°; C3-O4-C5-C6 -71°; C9-C11-O12-C13 -133°; C11-O12-C13-F14 -177°; O4 on C5 axial; C10 on C9 equatorial; O12 on C11 axial,0.055

CO[C@@H](O[C@@H]1CNC[C@H](C)[C@@H]1OC(F)(F)F)c1ccccc1

conformer,shape,ΔE (eV)
1,C1-O2-C3-O4 68°; O2-C3-O4-C5 65°; C3-O4-C5-C6 -130°; C9-C11-O12-C13 123°; C11-O12-C13-F14 -175°; O4 on C5 equatorial; C10 on C9 equatorial; O12 on C11 axial,0.000
2,C1-O2-C3-O4 172°; O2-C3-O4-C5 -63°; C3-O4-C5-C6 -136°; C9-C11-O12-C13 122°; C11-O12-C13-F14 -60°; O4 on C5 equatorial; C10 on C9 equatorial; O12 on C11 axial,0.089
3,C1-O2-C3-O4 64°; O2-C3-O4-C5 76°; C3-O4-C5-C6 -70°; C9-C11-O12-C13 150°; C11-O12-C13-F14 -144°; O4 on C5 equatorial; C10 on C9 equatorial; O12 on C11 axial,0.093
4,C1-O2-C3-O4 172°; O2-C3-O4-C5 -61°; C3-O4-C5-C6 -135°; C9-C11-O12-C13 151°; C11-O12-C13-F14 -23°; O4 on C5 equatorial; C10 on C9 equatorial; O12 on C11 axial,0.153
5,C1-O2-C3-O4 64°; O2-C3-O4-C5 -134°; C3-O4-C5-C6 -68°; C9-C11-O12-C13 122°; C11-O12-C13-F14 178°; O4 on C5 equatorial; C10 on C9 equatorial; O12 on C11 axial,0.171

CO[C@@H](O[C@@H]1CNC[C@H](C)[C@H]1OC(F)(F)F)c1ccccc1

conformer,shape,ΔE (eV)
1,C1-O2-C3-O4 -65°; O2-C3-O4-C5 -63°; C3-O4-C5-C6 -83°; C9-C11-O12-C13 -121°; C11-O12-C13-F14 59°; O4 on C5 equatorial; C10 on C9 equatorial; O12 on C11 equatorial,0.000
2,C1-O2-C3-O4 67°; O2-C3-O4-C5 66°; C3-O4-C5-C6 -99°; C9-C11-O12-C13 -133°; C11-O12-C13-F14 -58°; O4 on C5 axial; C10 on C9 axial; O12 on C11 axial,0.070
3,C1-O2-C3-O4 65°; O2-C3-O4-C5 -146°; C3-O4-C5-C6 -78°; C9-C11-O12-C13 -121°; C11-O12-C13-F14 63°; O4 on C5 equatorial; C10 on C9 equatorial; O12 on C11 equatorial,0.104
4,C1-O2-C3-O4 171°; O2-C3-O4-C5 -69°; C3-O4-C5-C6 -95°; C9-C11-O12-C13 -123°; C11-O12-C13-F14 179°; O4 on C5 equatorial; C10 on C9 equatorial; O12 on C11 equatorial,0.109